# Conformers of CC(=O)Oc1csc(CN)n1 (computed, isolated molecules, atoms numbered as in the SMILES, hydrogens last, ±0.1 kcal/mol)

conformer: shape, energy above the lowest (kcal/mol)
1: C1-C2-O4-C5 179°; C2-O4-C5-C6 0°; S7-C8-C9-N10 -145°; C8-C9-N10-H18 63°, 0.00
2: C1-C2-O4-C5 173°; C2-O4-C5-C6 106°; S7-C8-C9-N10 -139°; C8-C9-N10-H18 -55°, 0.71
3: C1-C2-O4-C5 180°; C2-O4-C5-C6 3°; S7-C8-C9-N10 115°; C8-C9-N10-H18 57°, 0.96
4: C1-C2-O4-C5 173°; C2-O4-C5-C6 108°; S7-C8-C9-N10 171°; C8-C9-N10-H18 54°, 0.97
5: C1-C2-O4-C5 -180°; C2-O4-C5-C6 1°; S7-C8-C9-N10 69°; C8-C9-N10-H18 178°, 2.48

19
CC(=O)Oc1csc(CN)n1 conformer 1, 0.00 kcal/mol
C 1.818 -2.982 1.640
C 1.743 -1.496 1.471
O 2.422 -0.687 2.039
O 0.767 -1.188 0.575
C 0.472 0.114 0.259
C 1.026 1.273 0.719
S 0.224 2.585 -0.039
C -0.770 1.483 -0.909
C -1.803 1.936 -1.909
N -3.006 1.124 -1.949
N -0.533 0.228 -0.653
H 0.927 -3.324 2.163
H 1.840 -3.470 0.669
H 2.701 -3.231 2.217
H 1.815 1.409 1.431
H -1.345 1.922 -2.899
H -2.074 2.971 -1.703
H -3.483 1.178 -1.058
H -2.741 0.154 -2.064

19
CC(=O)Oc1csc(CN)n1 conformer 2, 0.71 kcal/mol
C 3.450 -1.237 -0.455
C 1.955 -1.192 -0.458
O 1.231 -1.455 -1.372
O 1.494 -0.795 0.772
C 0.140 -0.572 0.845
C -0.734 -1.410 1.460
S -2.298 -0.724 1.364
C -1.648 0.632 0.517
C -2.504 1.785 0.062
N -2.181 2.289 -1.261
N -0.361 0.577 0.318
H 3.832 -0.220 -0.396
H 3.807 -1.778 0.417
H 3.796 -1.708 -1.368
H -0.535 -2.359 1.925
H -3.552 1.485 0.087
H -2.391 2.600 0.777
H -1.199 2.530 -1.288
H -2.303 1.552 -1.945

19
CC(=O)Oc1csc(CN)n1 conformer 3, 0.96 kcal/mol
C -2.412 2.576 -1.688
C -2.269 1.391 -0.783
O -3.166 0.797 -0.255
O -0.953 1.085 -0.640
C -0.545 0.040 0.150
C -1.287 -0.871 0.845
S -0.211 -1.946 1.632
C 1.128 -1.092 0.983
C 2.547 -1.487 1.240
N 3.166 -1.892 -0.019
N 0.810 -0.079 0.226
H -1.919 2.377 -2.637
H -3.464 2.781 -1.843
H -1.923 3.437 -1.237
H -2.352 -0.952 0.929
H 2.569 -2.329 1.931
H 3.042 -0.641 1.727
H 3.086 -1.131 -0.682
H 4.153 -2.063 0.121

19
CC(=O)Oc1csc(CN)n1 conformer 4, 0.97 kcal/mol
C 2.219 -1.133 -2.718
C 0.941 -0.862 -1.990
O -0.035 -0.329 -2.428
O 1.030 -1.319 -0.699
C -0.025 -0.989 0.117
C -0.956 -1.876 0.546
S -2.030 -1.066 1.608
C -1.139 0.399 1.379
C -1.546 1.693 2.043
N -0.587 2.770 1.914
N -0.117 0.290 0.581
H 2.998 -0.491 -2.310
H 2.527 -2.165 -2.565
H 2.084 -0.924 -3.772
H -1.051 -2.918 0.299
H -1.734 1.505 3.100
H -2.496 2.015 1.613
H -0.369 2.905 0.935
H 0.286 2.497 2.346